## Effects of one substituent, calculated (gas phase, 298.15 K, ±0.5 kcal/mol)

### Bond dissociation enthalpy

{"substituent": "H", "molecule": "CCC(Br)C(C)(C)C", "product": "C[CH]C(Br)C(C)(C)C + [H]", "bond_dissociation_enthalpy_kcal_per_mol": 94.7}
{"substituent": "2-hydroxyethyl", "molecule": "CC(C)(C)C(Br)CCCCO", "product": "CC(C)(C)C(Br)[CH]CCCO + [H]", "bond_dissociation_enthalpy_kcal_per_mol": 95.0}
{"substituent": "methoxymethyl", "molecule": "COCCCC(Br)C(C)(C)C", "product": "COCC[CH]C(Br)C(C)(C)C + [H]", "bond_dissociation_enthalpy_kcal_per_mol": 95.2}
{"substituent": "4-chlorophenyl", "molecule": "CC(C)(C)C(Br)CCc1ccc(Cl)cc1", "product": "CC(C)(C)C(Br)[CH]Cc1ccc(Cl)cc1 + [H]", "bond_dissociation_enthalpy_kcal_per_mol": 95.4}
{"substituent": "hydroxy", "molecule": "CC(C)(C)C(Br)CCO", "product": "CC(C)(C)C(Br)[CH]CO + [H]", "bond_dissociation_enthalpy_kcal_per_mol": 96.5}
{"substituent": "fluoro", "molecule": "CC(C)(C)C(Br)CCF", "product": "CC(C)(C)C(Br)[CH]CF + [H]", "bond_dissociation_enthalpy_kcal_per_mol": 96.9}

{"substituent": "dimethylamino", "molecule": "C=Cc1cccc(N(C)C)c1", "product": "[CH]=C + CN(C)c1c[c]ccc1", "bond_dissociation_enthalpy_kcal_per_mol": 115.4}
{"substituent": "cyanomethyl", "molecule": "C=Cc1cccc(CC#N)c1", "product": "[CH]=C + N#CCc1c[c]ccc1", "bond_dissociation_enthalpy_kcal_per_mol": 115.4}
{"substituent": "dimethylphosphino", "molecule": "C=Cc1cccc(P(C)C)c1", "product": "[CH]=C + CP(C)c1c[c]ccc1", "bond_dissociation_enthalpy_kcal_per_mol": 115.4}
{"substituent": "trimethylsilyl", "molecule": "C=Cc1cccc([Si](C)(C)C)c1", "product": "[CH]=C + C[Si](C)(C)c1c[c]ccc1", "bond_dissociation_enthalpy_kcal_per_mol": 115.5}
{"substituent": "methylthio", "molecule": "C=Cc1cccc(SC)c1", "product": "[CH]=C + CSc1c[c]ccc1", "bond_dissociation_enthalpy_kcal_per_mol": 115.6}
{"substituent": "2-thienyl", "molecule": "C=Cc1cccc(-c2cccs2)c1", "product": "[CH]=C + [c]1cccc(-c2cccs2)c1", "bond_dissociation_enthalpy_kcal_per_mol": 115.6}
{"substituent": "isopropyl", "molecule": "C=Cc1cccc(C(C)C)c1", "product": "[CH]=C + CC(C)c1c[c]ccc1", "bond_dissociation_enthalpy_kcal_per_mol": 115.6}
{"substituent": "amino", "molecule": "C=Cc1cccc(N)c1", "product": "[CH]=C + Nc1c[c]ccc1", "bond_dissociation_enthalpy_kcal_per_mol": 115.6}
{"substituent": "methyl", "molecule": "C=Cc1cccc(C)c1", "product": "[CH]=C + Cc1c[c]ccc1", "bond_dissociation_enthalpy_kcal_per_mol": 115.6}
{"substituent": "ethyl", "molecule": "C=Cc1cccc(CC)c1", "product": "[CH]=C + CCc1c[c]ccc1", "bond_dissociation_enthalpy_kcal_per_mol": 115.7}
{"substituent": "cyclobutyl", "molecule": "C=Cc1cccc(C2CCC2)c1", "product": "[CH]=C + [c]1cccc(C2CCC2)c1", "bond_dissociation_enthalpy_kcal_per_mol": 115.7}
{"substituent": "isopropenyl", "molecule": "C=Cc1cccc(C(=C)C)c1", "product": "[CH]=C + C=C(C)c1c[c]ccc1", "bond_dissociation_enthalpy_kcal_per_mol": 115.7}
{"substituent": "mercapto", "molecule": "C=Cc1cccc(S)c1", "product": "[CH]=C + Sc1c[c]ccc1", "bond_dissociation_enthalpy_kcal_per_mol": 115.7}
{"substituent": "methoxy", "molecule": "C=Cc1cccc(OC)c1", "product": "[CH]=C + COc1c[c]ccc1", "bond_dissociation_enthalpy_kcal_per_mol": 115.7}
{"substituent": "aminomethyl", "molecule": "C=Cc1cccc(CN)c1", "product": "[CH]=C + NCc1c[c]ccc1", "bond_dissociation_enthalpy_kcal_per_mol": 115.7}
{"substituent": "4-methoxyphenyl", "molecule": "C=Cc1cccc(-c2ccc(OC)cc2)c1", "product": "[CH]=C + COc1ccc(-c2c[c]ccc2)cc1", "bond_dissociation_enthalpy_kcal_per_mol": 115.8}
{"substituent": "allyl", "molecule": "C=CCc1cccc(C=C)c1", "product": "C=CCc1c[c]ccc1 + [CH]=C", "bond_dissociation_enthalpy_kcal_per_mol": 115.8}
{"substituent": "benzyl", "molecule": "C=Cc1cccc(Cc2ccccc2)c1", "product": "[CH]=C + [c]1cccc(Cc2ccccc2)c1", "bond_dissociation_enthalpy_kcal_per_mol": 115.8}
{"substituent": "4-methylphenyl", "molecule": "C=Cc1cccc(-c2ccc(C)cc2)c1", "product": "[CH]=C + Cc1ccc(-c2c[c]ccc2)cc1", "bond_dissociation_enthalpy_kcal_per_mol": 115.8}
{"substituent": "methoxymethyl", "molecule": "C=Cc1cccc(COC)c1", "product": "[CH]=C + COCc1c[c]ccc1", "bond_dissociation_enthalpy_kcal_per_mol": 115.8}
{"substituent": "phenyl", "molecule": "C=Cc1cccc(-c2ccccc2)c1", "product": "[CH]=C + [c]1cccc(-c2ccccc2)c1", "bond_dissociation_enthalpy_kcal_per_mol": 115.8}
{"substituent": "hydroxy", "molecule": "C=Cc1cccc(O)c1", "product": "[CH]=C + Oc1c[c]ccc1", "bond_dissociation_enthalpy_kcal_per_mol": 115.8}
{"substituent": "propynyl", "molecule": "C=Cc1cccc(C#CC)c1", "product": "[CH]=C + CC#Cc1c[c]ccc1", "bond_dissociation_enthalpy_kcal_per_mol": 115.8}
{"substituent": "4-chlorophenyl", "molecule": "C=Cc1cccc(-c2ccc(Cl)cc2)c1", "product": "[CH]=C + Clc1ccc(-c2c[c]ccc2)cc1", "bond_dissociation_enthalpy_kcal_per_mol": 115.9}
{"substituent": "oxiranyl", "molecule": "C=Cc1cccc(C2CO2)c1", "product": "[CH]=C + [c]1cccc(C2CO2)c1", "bond_dissociation_enthalpy_kcal_per_mol": 115.9}
{"substituent": "bromo", "molecule": "C=Cc1cccc(Br)c1", "product": "[CH]=C + Brc1c[c]ccc1", "bond_dissociation_enthalpy_kcal_per_mol": 115.9}
{"substituent": "fluoro", "molecule": "C=Cc1cccc(F)c1", "product": "[CH]=C + Fc1c[c]ccc1", "bond_dissociation_enthalpy_kcal_per_mol": 115.9}
{"substituent": "carboxymethyl", "molecule": "C=Cc1cccc(CC(=O)O)c1", "product": "[CH]=C + O=C(O)Cc1c[c]ccc1", "bond_dissociation_enthalpy_kcal_per_mol": 115.9}
{"substituent": "2-furyl", "molecule": "C=Cc1cccc(-c2ccco2)c1", "product": "[CH]=C + [c]1cccc(-c2ccco2)c1", "bond_dissociation_enthalpy_kcal_per_mol": 116.0}
{"substituent": "ethynyl", "molecule": "C#Cc1cccc(C=C)c1", "product": "C#Cc1c[c]ccc1 + [CH]=C", "bond_dissociation_enthalpy_kcal_per_mol": 116.0}
{"substituent": "4-pyridyl", "molecule": "C=Cc1cccc(-c2ccncc2)c1", "product": "[CH]=C + [c]1cccc(-c2ccncc2)c1", "bond_dissociation_enthalpy_kcal_per_mol": 116.0}
{"substituent": "chloro", "molecule": "C=Cc1cccc(Cl)c1", "product": "[CH]=C + Clc1c[c]ccc1", "bond_dissociation_enthalpy_kcal_per_mol": 116.0}
{"substituent": "4-cyanophenyl", "molecule": "C=Cc1cccc(-c2ccc(C#N)cc2)c1", "product": "[CH]=C + N#Cc1ccc(-c2c[c]ccc2)cc1", "bond_dissociation_enthalpy_kcal_per_mol": 116.1}
{"substituent": "carbamoyl", "molecule": "C=Cc1cccc(C(N)=O)c1", "product": "[CH]=C + NC(=O)c1c[c]ccc1", "bond_dissociation_enthalpy_kcal_per_mol": 116.1}
{"substituent": "methoxycarbonyl", "molecule": "C=Cc1cccc(C(=O)OC)c1", "product": "[CH]=C + COC(=O)c1c[c]ccc1", "bond_dissociation_enthalpy_kcal_per_mol": 116.1}
{"substituent": "4-nitrophenyl", "molecule": "C=Cc1cccc(-c2ccc([N+](=O)[O-])cc2)c1", "product": "[CH]=C + O=[N+]([O-])c1ccc(-c2c[c]ccc2)cc1", "bond_dissociation_enthalpy_kcal_per_mol": 116.1}
{"substituent": "acetoxy", "molecule": "C=Cc1cccc(OC(C)=O)c1", "product": "[CH]=C + CC(=O)Oc1c[c]ccc1", "bond_dissociation_enthalpy_kcal_per_mol": 116.1}
{"substituent": "carboxy", "molecule": "C=Cc1cccc(C(=O)O)c1", "product": "[CH]=C + O=C(O)c1c[c]ccc1", "bond_dissociation_enthalpy_kcal_per_mol": 116.2}
{"substituent": "trifluoromethoxy", "molecule": "C=Cc1cccc(OC(F)(F)F)c1", "product": "[CH]=C + FC(F)(F)Oc1c[c]ccc1", "bond_dissociation_enthalpy_kcal_per_mol": 116.3}
{"substituent": "trifluoromethyl", "molecule": "C=Cc1cccc(C(F)(F)F)c1", "product": "[CH]=C + FC(F)(F)c1c[c]ccc1", "bond_dissociation_enthalpy_kcal_per_mol": 116.4}

### Deprotonation enthalpy

{"substituent": "4-cyanophenyl", "molecule": "COC(O)(O)Cc1ccc(C#N)cc1", "product": "COC([O-])(O)Cc1ccc(C#N)cc1", "deprotonation_enthalpy_kcal_per_mol": 341.5}
{"substituent": "formyl", "molecule": "COC(O)(O)CC=O", "product": "COC([O-])(O)CC=O", "deprotonation_enthalpy_kcal_per_mol": 347.0}
{"substituent": "2-thienyl", "molecule": "COC(O)(O)Cc1cccs1", "product": "COC([O-])(O)Cc1cccs1", "deprotonation_enthalpy_kcal_per_mol": 348.1}
{"substituent": "acetyl", "molecule": "COC(O)(O)CC(C)=O", "product": "COC([O-])(O)CC(C)=O", "deprotonation_enthalpy_kcal_per_mol": 349.6}
{"substituent": "acetamido", "molecule": "COC(O)(O)CNC(C)=O", "product": "COC([O-])(O)CNC(C)=O", "deprotonation_enthalpy_kcal_per_mol": 349.9}
{"substituent": "phenyl", "molecule": "COC(O)(O)Cc1ccccc1", "product": "COC([O-])(O)Cc1ccccc1", "deprotonation_enthalpy_kcal_per_mol": 350.2}
{"substituent": "H", "molecule": "COC(C)(O)O", "product": "COC(C)([O-])O", "deprotonation_enthalpy_kcal_per_mol": 355.1}